Distorted molecules, computed forces (eV/Å, ±0.009) and positions (Å). Atoms in the order of the SMILES, hydrogens last

## FC(F)(F)O/C(=C\c1cccs1)C1CC1

Energy above the relaxed shape: 9.225 eV

atom  Fx (eV/Å)  Fy (eV/Å)  Fz (eV/Å)  x (Å)   y (Å)   z (Å)
F1    1.141      1.153      -0.551     0.449   3.420   0.215
C2    -3.698     -1.395     5.474      1.066   2.366   -0.361
F3    5.392      2.582      -1.788     2.295   2.413   -0.451
F4    -1.412     -0.487     -4.234     0.485   2.158   -1.444
O5    -1.592     -3.664     0.969      0.851   1.410   0.567
C6    -8.000     2.561      2.937      0.945   -0.054  0.128
C7    10.062     0.378      -2.943     -0.338  -0.747  0.371
C8    2.625      4.926      -0.647     -1.476  -0.350  0.964
C9    -11.993    -4.213     3.877      -2.261  -1.294  1.120
C10   18.408     9.221      -3.157     -3.787  -0.619  1.813
C11   3.785      -5.295     -1.356     -3.556  0.766   1.764
S12   -2.871     -0.222     1.480      -1.855  1.296   1.211
C13   7.801      -4.487     -1.195     2.102   -0.261  -0.523
C14   -8.896     -3.253     0.856      2.425   -0.365  -1.993
C15   7.768      9.283      0.728      2.233   -1.799  -1.382
H16   -0.086     -0.090     -0.138     -0.221  -1.807  0.194
H17   1.412      0.659      -0.046     -2.479  -2.347  0.890
H18   -13.767    -7.297     0.790      -4.553  -1.005  1.823
H19   -2.776     3.337      1.297      -4.177  1.447   2.108
H20   -3.979     -0.136     -1.693     3.286   -0.139  0.132
H21   1.719      -0.198     1.246      1.559   -0.092  -2.713
H22   5.944      1.942      -1.772     3.289   -0.006  -2.175
H23   1.481      -0.858     0.545      3.101   -2.310  -1.151
H24   -8.464     -4.449     -0.678     1.444   -2.258  -1.391

## BrC1C=CCC=C1

Energy above the relaxed shape: 0.368 eV

atom  Fx (eV/Å)  Fy (eV/Å)  Fz (eV/Å)  x (Å)   y (Å)   z (Å)
Br1   0.037      -0.061     -0.050     0.878   2.469   1.448
C2    -1.445     0.246      0.493      0.248   1.406   -0.122
C3    5.367      3.629      -1.629     1.180   0.346   -0.404
C4    -1.388     -2.959     0.439      1.037   -0.926  -0.349
C5    -0.081     -0.362     0.048      -0.285  -1.498  0.050
C6    0.035      -0.027     -0.011     -1.330  -0.455  0.276
C7    -0.334     0.302      0.083      -1.093  0.855   0.198
H8    0.127      -0.093     -0.046     0.197   2.178   -0.886
H9    -2.257     -0.812     0.672      2.253   0.744   -0.725
H10   0.048      0.204      -0.016     1.829   -1.626  -0.584
H11   -0.044     -0.028     0.003      -0.627  -2.203  -0.714
H12   -0.027     -0.012     0.003      -0.167  -2.099  0.958
H13   0.007      0.007      0.003      -2.330  -0.797  0.511
H14   -0.042     -0.035     0.008      -1.885  1.569   0.376

## COc1ccc([C@@H]2C(=O)NC(=O)[C@H]2CO)cc1

Energy above the relaxed shape: 7.294 eV

atom  Fx (eV/Å)  Fy (eV/Å)  Fz (eV/Å)  x (Å)   y (Å)   z (Å)
C1    -1.179     11.978     -1.503     3.922   1.035   -2.954
O2    1.107      -1.198     1.124      2.517   1.132   -3.238
C3    -2.504     -1.689     1.470      1.762   0.624   -2.222
C4    -7.888     0.387      -1.075     2.290   0.012   -1.020
C5    -5.296     2.525      -7.366     1.475   -0.411  0.034
C6    6.141      -3.387     7.234      -0.062  -0.338  -0.350
C7    0.214      -1.086     -0.102     -0.906  -0.879  0.755
C8    0.200      -6.420     -7.630     -2.014  -1.813  0.418
O9    1.261      3.177      3.224      -2.001  -2.761  -0.487
N10   1.270      4.345      2.957      -3.205  -1.609  0.941
C11   4.527      -1.564     -2.364     -3.067  -0.472  1.762
O12   -4.467     1.924      3.640      -3.791  -0.012  2.515
C13   -5.199     2.184      -2.126     -1.588  0.128   1.547
C14   0.408      12.852     -6.063     -1.049  0.550   2.839
O15   -0.972     -7.110     8.057      -0.799  -0.248  3.726
C16   -1.812     0.710      -2.538     -0.488  0.148   -1.450
C17   4.957      1.450      -1.431     0.344   0.592   -2.394
H18   2.543      -6.405     0.722      4.430   0.231   -3.009
H19   -1.413     -1.177     2.085      4.434   1.616   -3.907
H20   -0.755     -3.212     -2.075     4.221   1.923   -2.066
H21   8.482      0.645      1.344      3.195   0.181   -0.906
H22   1.316      -1.659     3.571      1.766   -0.853  0.869
H23   0.307      -0.052     0.119      -0.292  -1.480  1.423
H24   -1.549     -1.435     -0.372     -3.975  -2.189  0.908
H25   1.995      -2.148     2.133      -2.040  1.076   0.804
H26   1.517      -2.682     -0.560     -1.762  1.566   3.168
H27   -1.634     -0.867     -0.448     -0.039  1.146   2.668
H28   1.405      -0.774     -0.088     -1.656  -0.326  4.218
H29   -1.865     0.095      -0.335     -1.501  0.095   -1.671
H30   -1.118     0.588      -1.604     0.069   1.038   -3.286